Tautomeric equilibria, calculated (gas phase, 298.15 K, ±1.7 kJ/mol)

tautomer A: tautomer B; ΔH (A to B) (kJ/mol); ΔG (A to B) (kJ/mol)
NCC1COC(C=O)C1: NCC1COC(=CO)C1; 14.7; 16.8